Bonds broken and formed (computed, gas phase, 298.15 K, bond dissociation enthalpies in kcal/mol, ±0.5 kcal/mol):

O=C(OCCO)C(O)F + F -> O=C(OCF)C(O)F + CO
Broken: C-C in O=C(OCCO)C(O)F 88.0, F-H in F 136.3
Formed: C-F in O=C(OCF)C(O)F 114.6, C-H in CO 96.0
ΔH = 224.3 - 210.6 = 13.7 kcal/mol

N#CCC1=CC1 + O -> N#CO + CC1=CC1
Broken: C-C in N#CCC1=CC1 102.9, O-H in O 118.6
Formed: C-O in N#CO 117.6, C-H in CC1=CC1 86.4
ΔH = 221.5 - 204.0 = 17.5 kcal/mol

CCC(O)C#N + O -> CO + CC(O)C#N
Broken: C-C in CCC(O)C#N 92.0, O-H in O 118.6
Formed: C-O in CO 91.8, C-H in CC(O)C#N 103.7
ΔH = 210.6 - 195.5 = 15.1 kcal/mol

CC(=O)OCOc1cccc(C)c1 + O -> Cc1cccc(OCO)c1 + CC(=O)O
Broken: C-O in CC(=O)OCOc1cccc(C)c1 89.4, O-H in O 118.6
Formed: C-O in Cc1cccc(OCO)c1 98.0, O-H in CC(=O)O 109.3
ΔH = 208.0 - 207.3 = 0.7 kcal/mol

COCC=CC(O)N(C)C + O -> COCC=CO + CN(C)CO
Broken: C-C in COCC=CC(O)N(C)C 96.2, O-H in O 118.6
Formed: C-O in COCC=CO 112.4, C-H in CN(C)CO 93.7
ΔH = 214.8 - 206.1 = 8.7 kcal/mol